## Effects of one substituent, calculated (isolated molecules, 298.15 K, ±2 kJ/mol)

### Bond dissociation enthalpy

substituent: molecule | product | bond dissociation enthalpy (kJ/mol)
methoxycarbonyl: COC(=O)CCc1cccc(NC(C)=O)c1 | COC(=O)CCc1cc[c]c(NC(C)=O)c1 + [H] | 474.7
acetamido: CC(=O)NCCc1cccc(NC(C)=O)c1 | CC(=O)NCCc1cc[c]c(NC(C)=O)c1 + [H] | 475.1
mercapto: CC(=O)Nc1cccc(CCS)c1 | CC(=O)Nc1[c]ccc(CCS)c1 + [H] | 473.5
ethyl: CCCCc1cccc(NC(C)=O)c1 | CCCCc1cc[c]c(NC(C)=O)c1 + [H] | 473.4
acetoxy: CC(=O)Nc1cccc(CCOC(C)=O)c1 | CC(=O)Nc1[c]ccc(CCOC(C)=O)c1 + [H] | 473.8

methylthio: CCC=C=CSC | CC[C]=C=CSC + [H] | 352.4
4-methylphenyl: CCC=C=Cc1ccc(C)cc1 | CC[C]=C=Cc1ccc(C)cc1 + [H] | 342.3
ethyl: CCC=C=CCC | CC[C]=C=CCC + [H] | 367.9
silyl: CCC=C=C[SiH3] | CC[C]=C=C[SiH3] + [H] | 370.5
chloro: CCC=C=CCl | CC[C]=C=CCl + [H] | 361.9

### Proton affinity

substituent: molecule | product | proton affinity (kJ/mol)
bromo: CSCOC(=O)C(O)Br | CSCOC(=[OH+])C(O)Br | 816.4
trifluoromethyl: CSCOC(=O)C(O)C(F)(F)F | CSCOC(=[OH+])C(O)C(F)(F)F | 792.1
methylsulfonyl: CSCOC(=O)C(O)S(C)(=O)=O | CSCOC(=[OH+])C(O)S(C)(=O)=O | 830.0
ethynyl: C#CC(O)C(=O)OCSC | C#CC(O)C(=[OH+])OCSC | 842.0
isopropyl: CSCOC(=O)C(O)C(C)C | CSCOC(=[OH+])C(O)C(C)C | 863.5